# Geometry, computed (isolated molecules, Å, at the energy minimum)

## C=C[C@@H](N/C=C\O)C(=O)O, C6H9NO3

19
C6H9NO3
C 1.735 0.502 1.361
C -1.147 -2.246 0.602
O -1.095 2.356 -1.109
O 0.174 -2.482 0.834
C 1.474 0.421 0.058
H -2.773 -0.974 0.303
H 2.275 0.425 -0.670
H 0.617 -1.649 1.037
C -0.209 1.574 -1.330
N -0.959 0.160 0.496
H 0.932 0.513 2.084
C 0.072 0.327 -0.510
C -1.705 -1.042 0.448
H 0.048 -0.514 -1.212
H -1.728 -3.151 0.533
H 2.753 0.564 1.716
H 0.429 2.529 -2.801
H -1.556 0.974 0.502
O 0.664 1.713 -2.341

Rotational constants (GHz): 2.030, 0.919, 0.760

## C=C[C@@H](N/C=C/O)c1ccc(N)cc1, C11H14N2O

28
C11H14N2O
C -2.800 -1.274 0.250
N -4.149 -1.616 0.388
H 1.792 -0.086 0.891
H -4.313 -2.391 1.009
H -3.048 -0.383 -1.688
O 1.171 4.494 0.973
N 1.477 1.229 -0.754
H -2.226 -2.040 2.171
H 1.695 -1.215 -1.966
H 3.603 -2.523 -1.168
C 1.668 3.372 0.366
H 0.225 4.385 1.093
H -0.107 2.246 0.208
H 0.123 -1.337 1.966
C -0.567 -1.128 1.159
H 2.731 3.454 0.184
C 1.345 -0.085 -0.113
H 2.445 1.393 -0.997
C 0.954 2.309 -0.008
C -0.113 -0.464 0.024
C -2.351 -0.601 -0.889
H -4.631 -1.745 -0.486
C -1.891 -1.531 1.276
C -1.025 -0.206 -0.998
C 2.072 -1.091 -0.957
C 3.113 -1.802 -0.530
H 3.496 -1.685 0.476
H -0.691 0.323 -1.881

Rotational constants (GHz): 0.848, 0.407, 0.310

## C=C[C@@H](N/C=C\OC(C)=O)C(=O)O, C8H11NO4

24
C8H11NO4
O 1.125 1.912 -0.006
H 3.611 1.833 -0.590
H 0.189 -0.121 -0.943
C -0.953 -2.231 -1.549
H -1.507 -3.719 -2.525
H 2.902 3.092 -1.590
O 0.082 -2.120 -2.151
O 1.809 3.695 1.195
H -1.844 0.827 0.989
C -1.801 -2.459 1.827
H -0.218 2.630 1.449
H -1.463 -2.935 2.736
C -0.941 -2.054 0.897
N -0.748 -0.063 -0.570
C 2.000 2.896 0.319
H 0.128 -2.181 1.031
O -1.865 -3.180 -1.808
C -1.359 -1.362 -0.378
H -2.446 -1.262 -0.385
C -0.061 1.859 0.717
C -0.918 0.878 0.437
C 3.201 2.840 -0.575
H -2.867 -2.326 1.699
H 3.943 3.548 -0.223

Rotational constants (GHz): 1.495, 0.341, 0.298